**Conformers (calculated, gas phase, atoms numbered as in the SMILES, hydrogens last, ±0.004 eV)**

OC[C@H]1CC[C@@H](c2ccc(Cl)cc2)C1:

conformer: shape | energy above the lowest (eV)
- 1: H15-O1-C2-C3 178°; O1-C2-C3-C4 -57°; C5-C6-C7-C8 -121° | 0.000
- 2: H15-O1-C2-C3 71°; O1-C2-C3-C4 -59°; C5-C6-C7-C8 -119° | 0.019
- 3: H15-O1-C2-C3 179°; O1-C2-C3-C4 64°; C5-C6-C7-C8 -132° | 0.043
- 4: H15-O1-C2-C3 61°; O1-C2-C3-C4 179°; C5-C6-C7-C8 -130° | 0.045
- 5: H15-O1-C2-C3 -64°; O1-C2-C3-C4 66°; C5-C6-C7-C8 -130° | 0.046

OCC[C@H]1CC[C@@H](Cl)C1:

- 1: H10-O1-C2-C3 178°; O1-C2-C3-C4 60°; C2-C3-C4-C5 61° | 0.000
- 2: H10-O1-C2-C3 66°; O1-C2-C3-C4 59°; C2-C3-C4-C5 62° | 0.008
- 3: H10-O1-C2-C3 85°; O1-C2-C3-C4 -68°; C2-C3-C4-C5 -56° | 0.033
- 4: H10-O1-C2-C3 178°; O1-C2-C3-C4 177°; C2-C3-C4-C5 63° | 0.034
- 5: H10-O1-C2-C3 -58°; O1-C2-C3-C4 180°; C2-C3-C4-C5 64° | 0.034

OCC[C@H]1CC[C@@H](Oc2ccccc2)C1:

- 1: H16-O1-C2-C3 11°; O1-C2-C3-C4 75°; C2-C3-C4-C5 -170°; C6-C7-O8-C9 -74°; C7-O8-C9-C10 3° | 0.000
- 2: H16-O1-C2-C3 -65°; O1-C2-C3-C4 -58°; C2-C3-C4-C5 -180°; C6-C7-O8-C9 -172°; C7-O8-C9-C10 177° | 0.005
- 3: H16-O1-C2-C3 -178°; O1-C2-C3-C4 -59°; C2-C3-C4-C5 -178°; C6-C7-O8-C9 -76°; C7-O8-C9-C10 1° | 0.006
- 4: H16-O1-C2-C3 179°; O1-C2-C3-C4 61°; C2-C3-C4-C5 64°; C6-C7-O8-C9 -77°; C7-O8-C9-C10 2° | 0.010
- 5: H16-O1-C2-C3 65°; O1-C2-C3-C4 60°; C2-C3-C4-C5 65°; C6-C7-O8-C9 -77°; C7-O8-C9-C10 2° | 0.020

OCC[C@H]1CC[C@@H](c2ccc(C(F)(F)F)cc2)C1:

- 1: H19-O1-C2-C3 178°; O1-C2-C3-C4 60°; C2-C3-C4-C5 62°; C6-C7-C8-C9 -130°; C10-C11-C12-F13 146° | 0.000
- 2: H19-O1-C2-C3 -65°; O1-C2-C3-C4 -58°; C2-C3-C4-C5 -180°; C6-C7-C8-C9 -130°; C10-C11-C12-F13 33° | 0.011
- 3: H19-O1-C2-C3 178°; O1-C2-C3-C4 177°; C2-C3-C4-C5 63°; C6-C7-C8-C9 -127°; C10-C11-C12-F13 -132° | 0.021
- 4: H19-O1-C2-C3 -59°; O1-C2-C3-C4 -179°; C2-C3-C4-C5 64°; C6-C7-C8-C9 -126°; C10-C11-C12-F13 -129° | 0.022
- 5: H19-O1-C2-C3 -68°; O1-C2-C3-C4 63°; C2-C3-C4-C5 61°; C6-C7-C8-C9 51°; C10-C11-C12-F13 140° | 0.028

OCC[C@H]1CC[C@H](c2ccc(Cl)cc2)C1:

- 1: H16-O1-C2-C3 -178°; O1-C2-C3-C4 -60°; C2-C3-C4-C5 -178°; C6-C7-C8-C9 -70° | 0.000
- 2: H16-O1-C2-C3 64°; O1-C2-C3-C4 59°; C2-C3-C4-C5 64°; C6-C7-C8-C9 -66° | 0.019
- 3: H16-O1-C2-C3 -179°; O1-C2-C3-C4 -178°; C2-C3-C4-C5 179°; C6-C7-C8-C9 112° | 0.025
- 4: H16-O1-C2-C3 71°; O1-C2-C3-C4 -62°; C2-C3-C4-C5 -178°; C6-C7-C8-C9 -64° | 0.030
- 5: H16-O1-C2-C3 61°; O1-C2-C3-C4 176°; C2-C3-C4-C5 64°; C6-C7-C8-C9 108° | 0.038

OCC[C@H]1CC[C@@H](c2ccc(Cl)cc2)C1:

- 1: H16-O1-C2-C3 64°; O1-C2-C3-C4 59°; C2-C3-C4-C5 63°; C6-C7-C8-C9 51° | 0.000
- 2: H16-O1-C2-C3 -62°; O1-C2-C3-C4 -59°; C2-C3-C4-C5 -180°; C6-C7-C8-C9 -130° | 0.000
- 3: H16-O1-C2-C3 -61°; O1-C2-C3-C4 -179°; C2-C3-C4-C5 63°; C6-C7-C8-C9 -122° | 0.004
- 4: H16-O1-C2-C3 66°; O1-C2-C3-C4 -63°; C2-C3-C4-C5 -178°; C6-C7-C8-C9 -129° | 0.012
- 5: H16-O1-C2-C3 -177°; O1-C2-C3-C4 -59°; C2-C3-C4-C5 -179°; C6-C7-C8-C9 -16° | 0.021